Conformers, calculated (isolated molecules, atoms numbered as in the SMILES, hydrogens last, machine-learned potential, ±0.1 kcal/mol)

CN(C)/C=C\OP(=O)(O)O:

conformer: shape | relative energy (kcal/mol)
1: C1-N2-C4-C5 160°; C4-C5-O6-P7 -80°; C5-O6-P7-O8 -63°; O6-P7-O9-H19 109°; O6-P7-O10-H20 -9° | 0.00
2: C1-N2-C4-C5 -109°; C4-C5-O6-P7 38°; C5-O6-P7-O8 50°; O6-P7-O9-H19 58°; O6-P7-O10-H20 72° | 0.89
3: C1-N2-C4-C5 154°; C4-C5-O6-P7 167°; C5-O6-P7-O8 -178°; O6-P7-O9-H19 164°; O6-P7-O10-H20 -98° | 5.56
4: C1-N2-C4-C5 -158°; C4-C5-O6-P7 -152°; C5-O6-P7-O8 177°; O6-P7-O9-H19 99°; O6-P7-O10-H20 -169° | 5.58

C[C@@H]1CO[C@H](N)N(C(=O)C(F)(F)F)C1(C(=O)O)C(=O)O:

1: O4-C5-N6-H28 -67°; C5-N7-C8-O9 -163°; N7-C8-C10-F11 21°; N7-C14-C15-O16 40°; C14-C15-O17-H30 14°; hydrogen bond O17-H···O19 1.72 Å | 0.00
2: O4-C5-N6-H28 -39°; C5-N7-C8-O9 165°; N7-C8-C10-F11 165°; N7-C14-C15-O16 159°; C14-C15-O17-H30 9°; hydrogen bond O20-H···O16 1.71 Å | 0.56
3: O4-C5-N6-H28 151°; C5-N7-C8-O9 4°; N7-C8-C10-F11 148°; N7-C14-C15-O16 31°; C14-C15-O17-H30 15°; hydrogen bond O17-H···O19 1.68 Å; hydrogen bond O20-H···N6 1.77 Å | 0.97
4: O4-C5-N6-H28 -73°; C5-N7-C8-O9 -156°; N7-C8-C10-F11 155°; N7-C14-C15-O16 -43°; C14-C15-O17-H30 179°; hydrogen bond N6-H···O16 2.09 Å | 1.38
5: O4-C5-N6-H28 64°; C5-N7-C8-O9 161°; N7-C8-C10-F11 79°; N7-C14-C15-O16 -30°; C14-C15-O17-H30 176°; hydrogen bond O20-H···O9 1.71 Å | 3.01

N#CCC#CCC=O:

1: C5-C6-C7-O8 -136° | 0.00
2: C5-C6-C7-O8 139° | 0.04

CS(=O)(=O)[C@H]1CC[C@@H](Cc2ccncc2)CC1:

1: C1-S2-C5-C6 63°; C7-C8-C9-C10 -58°; C8-C9-C10-C11 109°; S2 on C5 equatorial; C9 on C8 axial | 0.00
2: C1-S2-C5-C6 61°; C7-C8-C9-C10 -175°; C8-C9-C10-C11 -105°; S2 on C5 equatorial; C9 on C8 axial | 0.11
3: C1-S2-C5-C6 168°; C7-C8-C9-C10 -174°; C8-C9-C10-C11 74°; S2 on C5 axial; C9 on C8 equatorial | 0.14
4: C1-S2-C5-C6 68°; C7-C8-C9-C10 -176°; C8-C9-C10-C11 -105°; S2 on C5 axial; C9 on C8 equatorial | 0.26
5: C1-S2-C5-C6 -63°; C7-C8-C9-C10 -60°; C8-C9-C10-C11 -71°; S2 on C5 equatorial; C9 on C8 axial | 0.71